Bond strengths, calculated (isolated molecules, 298.15 K, some bonds left out, ±2 kJ/mol)

CC(C)c1ccc(Cc2ccccc2)cn1

bond: radicals formed | bond dissociation enthalpy (kJ/mol)
C-C: methyl radical, [CH3] + C[CH]c1ccc(Cc2ccccc2)cn1 | 322.0
C-H: CC(C)c1ccc([CH]c2ccccc2)cn1 + hydrogen atom, [H] | 346.9
C-H: C[C](C)c1ccc(Cc2ccccc2)cn1 + hydrogen atom, [H] | 361.7
C-C: [CH2]c1ccc(C(C)C)nc1 + phenyl radical, [c]1ccccc1 | 379.5
C-C: CC(C)c1cc[c]cn1 + benzyl radical, [CH2]c1ccccc1 | 383.1
C-C: isopropyl radical, C[CH]C + [c]1ccc(Cc2ccccc2)cn1 | 409.9
C-H: [CH2]C(C)c1ccc(Cc2ccccc2)cn1 + hydrogen atom, [H] | 427.9
C-H: CC(C)c1ccc(Cc2ccccc2)[c]n1 + hydrogen atom, [H] | 445.0
C-H: CC(C)c1c[c]c(Cc2ccccc2)cn1 + hydrogen atom, [H] | 468.6
C-H: CC(C)c1[c]cc(Cc2ccccc2)cn1 + hydrogen atom, [H] | 470.7
C-H: CC(C)c1ccc(Cc2[c]cccc2)cn1 + hydrogen atom, [H] | 470.8
C-H: CC(C)c1ccc(Cc2c[c]ccc2)cn1 + hydrogen atom, [H] | 470.8
C-H: CC(C)c1ccc(Cc2cc[c]cc2)cn1 + hydrogen atom, [H] | 472.5

CC(C)c1ccc(Cl)nc1

C-C: methyl radical, [CH3] + C[CH]c1ccc(Cl)nc1 | 320.9
C-H: C[C](C)c1ccc(Cl)nc1 + hydrogen atom, [H] | 364.0
C-Cl: CC(C)c1cc[c]nc1 + chlorine atom, [Cl] | 389.6
C-H: [CH2]C(C)c1ccc(Cl)nc1 + hydrogen atom, [H] | 425.5
C-C: isopropyl radical, C[CH]C + Clc1cc[c]cn1 | 429.9
C-H: CC(C)c1[c]nc(Cl)cc1 + hydrogen atom, [H] | 449.8
C-H: CC(C)c1[c]cc(Cl)nc1 + hydrogen atom, [H] | 468.0
C-H: CC(C)c1c[c]c(Cl)nc1 + hydrogen atom, [H] | 477.6

CC(C)c1ccc(F)cn1

C-H: C[C](C)c1ccc(F)cn1 + hydrogen atom, [H] | 362.5
C-C: isopropyl radical, C[CH]C + Fc1cc[c]nc1 | 413.8
C-H: [CH2]C(C)c1ccc(F)cn1 + hydrogen atom, [H] | 427.2
C-H: CC(C)c1ccc(F)[c]n1 + hydrogen atom, [H] | 450.1
C-H: CC(C)c1[c]cc(F)cn1 + hydrogen atom, [H] | 471.5
C-H: CC(C)c1c[c]c(F)cn1 + hydrogen atom, [H] | 478.6
C-F: CC(C)c1cc[c]cn1 + fluorine atom, [F] | 525.4

CC(C)c1ccc(F)nc1

C-C: methyl radical, [CH3] + C[CH]c1ccc(F)nc1 | 323.3
C-H: C[C](C)c1ccc(F)nc1 + hydrogen atom, [H] | 366.7
C-H: [CH2]C(C)c1ccc(F)nc1 + hydrogen atom, [H] | 425.4
C-C: isopropyl radical, C[CH]C + Fc1cc[c]cn1 | 430.8
C-H: CC(C)c1[c]nc(F)cc1 + hydrogen atom, [H] | 452.1
C-H: CC(C)c1[c]cc(F)nc1 + hydrogen atom, [H] | 469.4
C-H: CC(C)c1c[c]c(F)nc1 + hydrogen atom, [H] | 479.5
C-F: CC(C)c1cc[c]nc1 + fluorine atom, [F] | 528.7

CC(C)c1ccc(N(C)C)nc1

C-N: C[N]c1ccc(C(C)C)cn1 + methyl radical, [CH3] | 304.9
C-C: methyl radical, [CH3] + C[CH]c1ccc(N(C)C)nc1 | 318.0
C-H: C[C](C)c1ccc(N(C)C)nc1 + hydrogen atom, [H] | 363.0
C-H: [CH2]N(C)c1ccc(C(C)C)cn1 + hydrogen atom, [H] | 377.9
C-N: CC(C)c1cc[c]nc1 + C[N]C | 399.6
C-H: [CH2]C(C)c1ccc(N(C)C)nc1 + hydrogen atom, [H] | 424.7
C-C: isopropyl radical, C[CH]C + CN(C)c1cc[c]cn1 | 428.4
C-H: CC(C)c1[c]nc(N(C)C)cc1 + hydrogen atom, [H] | 443.2
C-H: CC(C)c1c[c]c(N(C)C)nc1 + hydrogen atom, [H] | 463.5
C-H: CC(C)c1[c]cc(N(C)C)nc1 + hydrogen atom, [H] | 464.6

CC(C)c1ccc(S(C)(=O)=O)cn1

C-S: CC(C)c1ccc([S](=O)=O)cn1 + methyl radical, [CH3] | 301.3
C-C: methyl radical, [CH3] + C[CH]c1ccc(S(C)(=O)=O)cn1 | 321.5
C-S: CC(C)c1cc[c]cn1 + C[S](=O)=O | 346.7
C-H: C[C](C)c1ccc(S(C)(=O)=O)cn1 + hydrogen atom, [H] | 359.0
C-C: isopropyl radical, C[CH]C + CS(=O)(=O)c1cc[c]nc1 | 415.0
C-H: [CH2]C(C)c1ccc(S(C)(=O)=O)cn1 + hydrogen atom, [H] | 429.4
C-H: [CH2]S(=O)(=O)c1ccc(C(C)C)nc1 + hydrogen atom, [H] | 436.3
C-H: CC(C)c1ccc(S(C)(=O)=O)[c]n1 + hydrogen atom, [H] | 450.8
C-H: CC(C)c1[c]cc(S(C)(=O)=O)cn1 + hydrogen atom, [H] | 474.2
C-H: CC(C)c1c[c]c(S(C)(=O)=O)cn1 + hydrogen atom, [H] | 475.1